## Proton affinities of CC(C)CC(=O)C=CCCl, calculated (isolated molecules, 298.15 K, ±2 kJ/mol)

ion formed             atom  proton affinity (kJ/mol)
CC(C)CC(=[OH+])C=CCCl  O     858